Calculated isomers (gas phase, 298.15 K)

C8H13NO2 (±0.02 eV):

isomer: ΔH relative to the lowest isomer listed (eV)
C=CO[C@@H](/C=C\C(N)=O)CC: 0.124
C=C(C)C[C@@H](O)[C@@H](O)CC#N: 0.000

C19H21NO3S (±0.04 eV):

C#C[C@@H]1CCCCC[C@@]1(O)S(=O)(=O)Nc1cccc2ccccc12: 0.880
CC(=O)/C(=C\c1ccccc1Cc1ccoc1)[C@@]1(CO)CNCS1: 0.677
C#C[C@@H]1CN[C@@]2(OC(=O)c3ccccc3)[C@@H](CCC[C@H]2C(=O)S)C1: 0.000